**Isomers (calculated, gas phase, 298.15 K)**

C16H21F3N2O (±0.3 kcal/mol):

isomer: enthalpy above the lowest of these (kcal/mol)
C=C/C(=C/C1CCNCC1)[C@@H]1O[C@H](C#N)CC[C@@H]1C(F)(F)F: 3.8
C=C/C(=C\C1CCNCC1)[C@@H]1O[C@@H](C#N)CC[C@@H]1C(F)(F)F: 0.0
C=C/C(=C\C1CCNCC1)[C@@H]1O[C@H](C#N)CC[C@@H]1C(F)(F)F: 1.4
C=C/C(=C/C1CCNCC1)[C@@H]1O[C@H](C#N)CC[C@H]1C(F)(F)F: 4.5

C9H15F3N2OSi (±0.7 kcal/mol):

COCn1cncc1[Si](C)(C)CC(F)(F)F: 19.2
C[C@@H]1C[C@](C#N)(OC(F)(F)F)N1[Si](C)(C)C: 21.1
C[Si](C)(C)OCCn1ccc(C(F)(F)F)n1: 0.0

C12H16N4O2S2 (±0.3 kcal/mol):

CCc1ccc2c(c1)S[C@@H](C#N)[C@H](NN)[C@H]2S(N)(=O)=O: 4.1
CCc1ccc2c(c1)S[C@@H](C#N)[C@H](NN)[C@@H]2S(N)(=O)=O: 2.6
CCc1ccc2c(c1)S[C@@H](C#N)[C@@H](NN)[C@H]2S(N)(=O)=O: 1.7
CCc1ccc2c(c1)S[C@@H](C#N)[C@@H](NN)[C@@H]2S(N)(=O)=O: 0.0

C10H19F2NO3 (±0.3 kcal/mol):

CO[C@@H]1C[C@H](C(F)F)C[C@@H](CO)N1CCO: 2.4
CO[C@@H]1C[C@@H](C(F)F)C[C@@H](CO)N1CCO: 0.0
CO[C@@H]1C[C@@H](C(F)F)C[C@H](CO)N1CCO: 2.0
CO[C@@H]1C[C@H](C(F)F)C[C@H](CO)N1CCO: 2.6

C9H14 (±0.19 kcal/mol):

C=C[C@@H]1CCC[C@H]1C=C: 0.0
C=C[C@@H]1CCC[C@@H]1C=C: 1.8

C8H12OS (±0.2 kcal/mol):

C=CC/C=C\O[C@@H](S)C=C: 0.0
C=CC/C=C/O[C@@H](S)C=C: 0.1